## Conformers (calculated, gas phase, atoms numbered as in the SMILES, hydrogens last, from a machine-learned potential, ±0.1 kcal/mol)

### NS(=O)(=O)[C@H](S)C(=O)N(/C=C/F)c1nncn1C(F)(F)F

| conformer | shape | relative energy (kcal/mol) |
| --- | --- | --- |
| 1 | H22-N1-S2-O3 178°; N1-S2-C5-S6 57°; S2-C5-S6-H25 71°; S2-C5-C7-O8 86°; C5-C7-N9-C10 -177° | 0.00 |
| 2 | H22-N1-S2-O3 119°; N1-S2-C5-S6 -58°; S2-C5-S6-H25 -81°; S2-C5-C7-O8 96°; C5-C7-N9-C10 -179° | 1.21 |
| 3 | H22-N1-S2-O3 174°; N1-S2-C5-S6 -58°; S2-C5-S6-H25 -73°; S2-C5-C7-O8 94°; C5-C7-N9-C10 -174° | 1.44 |
| 4 | H22-N1-S2-O3 121°; N1-S2-C5-S6 -54°; S2-C5-S6-H25 80°; S2-C5-C7-O8 101°; C5-C7-N9-C10 179° | 3.27 |
| 5 | H22-N1-S2-O3 5°; N1-S2-C5-S6 -177°; S2-C5-S6-H25 -78°; S2-C5-C7-O8 84°; C5-C7-N9-C10 -177° | 5.29 |

### NS(=O)(=O)[C@H](S)C(=O)N(/C=C\F)c1nncn1C(F)(F)F

| conformer | shape | relative energy (kcal/mol) |
| --- | --- | --- |
| 1 | H22-N1-S2-O3 178°; N1-S2-C5-S6 56°; S2-C5-S6-H25 72°; S2-C5-C7-O8 86°; C5-C7-N9-C10 -177° | 0.00 |
| 2 | H22-N1-S2-O3 120°; N1-S2-C5-S6 -59°; S2-C5-S6-H25 -79°; S2-C5-C7-O8 95°; C5-C7-N9-C10 -180° | 1.09 |
| 3 | H22-N1-S2-O3 175°; N1-S2-C5-S6 -54°; S2-C5-S6-H25 -77°; S2-C5-C7-O8 102°; C5-C7-N9-C10 -178° | 3.33 |
| 4 | H22-N1-S2-O3 105°; N1-S2-C5-S6 52°; S2-C5-S6-H25 156°; S2-C5-C7-O8 41°; C5-C7-N9-C10 -172° | 3.44 |

### Cc1ncc(S(C)(=O)=O)c2ccccc12

| conformer | shape | relative energy (kcal/mol) |
| --- | --- | --- |
| 1 | C4-C5-S6-C7 -106° | 0.00 |
| 2 | C4-C5-S6-C7 1° | 2.66 |